## Calculated deprotonation enthalpies of CC(=O)CC(C)CCO (gas phase, 298.15 K, ±0.5 kcal/mol)

ion formed,atom,deprotonation enthalpy (kcal/mol)
CC(=O)[CH-]C(C)CCO,C,356.2
[CH2-]C(=O)CC(C)CCO,C,357.2
CC(=O)CC(C)CC[O-],O,368.5